## Calculated geometry and vibrations (gas phase, Å, at the energy minimum)

### C#C[C@H]1CC[C@]1(/C=N\O)O/C(=N\O)n1cc(C)c(N(N)CCO)c1, C15H21N5O4

Frequencies (harmonic, cm-1): 20, 22, 30, 49, 56, 72, 75, 97, 119, 132, 144, 163, 164, 169, 178, 190, 228, 238, 247, 260, 268, 294, 305, 320, 337, 348, 366, 387, 396, 414, 420, 447, 473, 491, 501, 538, 563, 583, 593, 615, 632, 645, 657, 660, 670, 684, 727, 732, 747, 787, 800, 814, 839, 883, 892, 896, 927, 945, 946, 965, 985, 1002, 1011, 1026, 1043, 1061, 1064, 1095, 1109, 1116, 1122, 1127, 1135, 1197, 1203, 1208, 1236, 1245, 1250, 1260, 1280, 1283, 1295, 1300, 1347, 1352, 1369, 1372, 1388, 1392, 1395, 1402, 1409, 1423, 1478, 1481, 1485, 1490, 1494, 1508, 1508, 1513, 1578, 1638, 1665, 1695, 1711, 2171, 2970, 3006, 3032, 3084, 3084, 3091, 3094, 3114, 3121, 3124, 3151, 3176, 3194, 3275, 3297, 3370, 3460, 3535, 3702, 3831, 3840
Zero-point energy: 228.2 kcal/mol
Entropy at 298.15 K (vibrations below 60 cm^-1 counted as 60): 690.2 J/(mol K)
Rotational constants (GHz): 0.424, 0.138, 0.119

45
C#C[C@H]1CC[C@]1(/C=N\O)O/C(=N\O)n1cc(C)c(N(N)CCO)c1 C15H21N5O4
C -1.0805 0.4307 2.3164
H -0.9919 0.1447 -1.0024
H 4.1418 -3.5675 -1.7206
H 4.2924 -1.8279 -2.0544
C -1.3367 1.0180 1.0286
H -3.1409 2.2267 2.3379
O 2.0123 0.4105 0.3621
C -0.0801 -2.1749 0.0820
O 0.3230 -2.0174 -1.1919
H -0.8989 2.1230 3.6080
H 0.2668 -5.0854 0.4908
H 2.4323 -3.1020 0.0319
H -3.8481 2.1994 0.7184
C 2.2979 -2.5788 -2.5517
C 3.6148 -2.6188 -1.7402
C 2.3428 -1.7016 -5.0591
C 2.3124 -2.1148 -3.9263
N 1.9231 0.7860 -0.9767
N -0.5533 -1.0355 0.7197
C 2.8020 -2.2228 -0.4889
H -2.2630 1.0834 3.9982
H 2.3664 -1.3524 -6.0614
H 1.7860 -3.5373 -2.4719
O -3.4996 4.7845 0.1932
H -0.2829 -1.5993 2.7573
O 0.4395 -4.3189 -0.0606
C -1.2290 1.0848 3.6510
C 1.7096 -1.6780 -1.4346
H 1.9859 1.2551 0.8185
C 1.7997 -0.2106 -1.7666
N -1.7419 2.3552 0.8202
H -2.8155 4.4132 -0.3796
C -3.3191 4.1571 1.4454
H -4.2334 4.3242 2.0147
N -0.1411 -3.2908 0.7018
H -2.1592 2.0672 -1.1298
N -1.6835 2.7595 -0.5480
C -3.0730 2.6645 1.3442
H -0.7067 2.7568 -0.8181
H 1.7257 0.0707 -2.8102
H -0.6315 0.5663 4.3985
H 3.2391 -1.5206 0.2085
C -1.0073 0.0962 0.0690
C -0.6094 -0.8309 2.0800
H -2.4873 4.6087 1.9968

### C#C[C@H]1CC[C@@]1(/C=N/O)O/C(=N/O)n1cc(C)c(N(N)CCO)c1, C15H21N5O4

Frequencies (harmonic, cm-1): 16, 23, 41, 44, 53, 64, 68, 88, 106, 110, 135, 144, 169, 179, 191, 206, 216, 228, 237, 254, 264, 289, 296, 315, 335, 344, 351, 375, 388, 402, 414, 430, 446, 471, 493, 522, 545, 572, 591, 631, 638, 651, 653, 658, 669, 679, 712, 738, 749, 768, 775, 809, 847, 887, 909, 928, 934, 951, 959, 983, 988, 1009, 1012, 1021, 1038, 1059, 1065, 1095, 1108, 1120, 1124, 1139, 1176, 1189, 1207, 1213, 1226, 1249, 1258, 1261, 1273, 1287, 1290, 1295, 1311, 1331, 1349, 1358, 1389, 1402, 1411, 1422, 1428, 1440, 1452, 1472, 1478, 1484, 1494, 1495, 1508, 1512, 1577, 1647, 1661, 1701, 1735, 2168, 2970, 3009, 3034, 3085, 3087, 3089, 3096, 3099, 3123, 3124, 3128, 3162, 3173, 3290, 3312, 3368, 3456, 3542, 3708, 3843, 3846
Zero-point energy: 227.9 kcal/mol
Entropy at 298.15 K (vibrations below 60 cm^-1 counted as 60): 700.0 J/(mol K)
Rotational constants (GHz): 0.420, 0.122, 0.101

45
C#C[C@H]1CC[C@@]1(/C=N/O)O/C(=N/O)n1cc(C)c(N(N)CCO)c1 C15H21N5O4
C -1.0478 -0.8509 2.0540
N -0.4600 -0.0503 1.0861
H 0.4253 -0.4195 -0.8273
H 0.1642 -2.1989 -2.1343
O -0.5877 -5.3688 -2.7177
H 2.8727 3.3900 -1.2434
H 0.0983 -4.6895 -2.6857
C -1.4495 -3.9943 -0.8818
H -0.8808 -4.1674 2.2651
H -1.3867 -0.4335 2.9811
C 1.0490 2.9870 0.0126
H 0.5027 4.4666 -2.6302
C -0.1500 1.2959 1.1608
H -1.9505 2.5685 3.1586
O 2.5453 5.2039 2.4500
N -0.2324 -3.2834 -0.4866
C 0.8711 4.3810 -1.6133
H 2.5151 2.9639 1.6861
C -1.5573 -3.3208 2.3806
N 0.5424 -3.0184 -1.6552
C -0.4655 -2.1349 0.3004
H -0.5081 -5.9017 -0.7128
H 1.2806 0.4295 -3.8042
C -1.0630 -2.1401 1.6101
C -1.1562 -5.3797 -1.4247
C -0.1019 3.8349 -0.5469
N 1.6832 4.8305 1.4131
H -2.0742 -4.0865 0.0035
C 1.4279 1.1939 -3.0818
O 0.8160 1.6099 0.2771
H 1.4753 -2.7775 -1.3433
C -0.0945 -0.8513 0.0064
H 1.3338 5.3115 -1.2977
C 1.8135 3.5955 1.1458
C 1.6086 2.0754 -2.2787
N -0.6351 2.2165 1.9019
C 1.8112 3.1700 -1.3433
H 2.3351 6.1321 2.5731
H -2.5477 -3.6418 2.0555
O -1.6861 1.7570 2.7208
H -0.5577 4.5359 0.1425
H -2.0927 -5.9322 -1.4996
H -2.0079 -3.4131 -1.6296
H -1.6230 -3.0782 3.4395
H -0.8550 3.1834 -0.9865

### CS[C@H]1[C@@H](C=O)SC[C@]2(C)C[C@@H]12, C9H14OS2

Frequencies (harmonic, cm-1): 40, 82, 108, 146, 159, 191, 197, 207, 238, 240, 270, 345, 354, 379, 427, 448, 480, 524, 570, 661, 675, 737, 751, 808, 824, 866, 894, 916, 946, 986, 997, 1003, 1015, 1052, 1070, 1083, 1100, 1112, 1147, 1203, 1215, 1240, 1251, 1283, 1308, 1330, 1362, 1376, 1405, 1420, 1460, 1477, 1482, 1494, 1502, 1507, 1522, 1761, 2982, 3035, 3046, 3052, 3052, 3068, 3075, 3107, 3117, 3134, 3140, 3142, 3149, 3228
Zero-point energy: 134.3 kcal/mol
Entropy at 298.15 K (vibrations below 60 cm^-1 counted as 60): 467.9 J/(mol K)
Rotational constants (GHz): 0.997, 0.683, 0.487

26
CS[C@H]1[C@@H](C=O)SC[C@]2(C)C[C@@H]12 C9H14OS2
H 1.1639 1.6178 -0.2943
H -0.4216 -0.4681 -2.9642
H -0.7952 1.5360 1.1298
H 0.4747 -2.1239 1.2409
C -2.3963 -0.2237 0.9081
C -0.1779 0.5457 -2.6122
C 3.0103 0.3000 -1.3956
H 3.7792 -0.4163 -1.6760
C -0.1650 0.0724 2.4909
H 2.6420 0.8024 -2.2867
C -0.5788 -1.9561 1.0339
H -2.7979 0.6898 1.3420
H -0.7662 -2.1893 -0.0127
H -3.1270 -1.0271 1.0090
H -0.8688 1.9676 -1.2070
C -0.1598 0.6525 1.1068
S -2.2069 -0.0284 -0.9305
O 0.4462 1.3224 -3.2943
S 1.7032 -0.6502 -0.5926
H 3.4343 1.0215 -0.7011
H -0.5888 0.7132 3.2514
C 0.5625 0.7118 -0.2031
C -0.6355 0.9028 -1.2103
C -1.0151 -0.5494 1.3926
H -1.1520 -2.6557 1.6456
H 0.6367 -0.5674 2.8295

### CS[C@H]1[C@@H](C=O)SC[C@@]2(C)C[C@H]12, C9H14OS2

Frequencies (harmonic, cm-1): 66, 96, 112, 137, 155, 190, 199, 219, 252, 258, 288, 304, 346, 364, 405, 432, 454, 502, 585, 654, 728, 733, 760, 807, 846, 870, 914, 936, 947, 980, 993, 998, 1003, 1048, 1069, 1080, 1097, 1114, 1137, 1193, 1225, 1242, 1251, 1259, 1315, 1332, 1361, 1366, 1416, 1420, 1468, 1477, 1485, 1498, 1501, 1508, 1522, 1763, 2962, 3035, 3040, 3053, 3083, 3094, 3105, 3112, 3120, 3122, 3130, 3139, 3146, 3230
Zero-point energy: 134.5 kcal/mol
Entropy at 298.15 K (vibrations below 60 cm^-1 counted as 60): 466.6 J/(mol K)
Rotational constants (GHz): 1.021, 0.629, 0.463

26
CS[C@H]1[C@@H](C=O)SC[C@@]2(C)C[C@H]12 C9H14OS2
C -0.9014 -0.6788 -2.2141
H 0.9181 -1.3985 -1.4318
H -1.5913 -4.1704 -0.0255
C -0.7094 1.6992 1.7094
H -1.4601 2.4710 1.6158
H -0.4886 1.4055 2.7252
H 0.0257 -3.5591 0.3506
S -1.6749 -1.8530 0.3893
C 1.7250 1.1026 1.4302
O -0.9363 -1.5189 -3.0805
C -0.7033 0.7050 0.5822
S 1.1925 0.9285 -1.7110
C 0.7176 2.3021 -0.5512
H 2.3720 0.5811 0.7263
H 1.4902 0.4266 2.2510
H -1.3585 1.0748 -0.2006
H 0.5151 -1.0436 0.9040
C -0.2890 -0.6921 0.2596
C -0.8881 -3.3615 -0.2071
H -0.6800 -3.3035 -1.2736
C 0.4714 1.6305 0.7642
C 0.2279 -0.5849 -1.2111
H -0.1606 2.8230 -0.9259
H -1.6768 0.1011 -2.1447
H 2.2851 1.9413 1.8467
H 1.5778 2.9722 -0.5774